Conformers (computed, isolated molecules, atoms numbered as in the SMILES, hydrogens last, machine-learned potential, ±0.1 kcal/mol):

**CN(c1nncs1)[C@@]1(F)NCCC[C@@H]1CCO**

conformer	shape	energy above the lowest (kcal/mol)
1	C1-N2-C3-N4 -123°; C1-N2-C8-F9 -48°; C13-C14-C15-C16 167°; C14-C15-C16-O17 89°; C15-C16-O17-H34 -55°; N2 on C8 equatorial; F9 on C8 axial; C15 on C14 equatorial; hydrogen bond N10-H···N4 2.22 Å	0.00
2	C1-N2-C3-N4 -152°; C1-N2-C8-F9 -32°; C13-C14-C15-C16 95°; C14-C15-C16-O17 -62°; C15-C16-O17-H34 176°; N2 on C8 equatorial; F9 on C8 axial; C15 on C14 equatorial; hydrogen bond N10-H···N4 2.28 Å	0.70
3	C1-N2-C3-N4 -142°; C1-N2-C8-F9 -33°; C13-C14-C15-C16 -59°; C14-C15-C16-O17 -80°; C15-C16-O17-H34 69°; N2 on C8 equatorial; F9 on C8 axial; C15 on C14 equatorial; hydrogen bond N10-H···N4 2.29 Å	0.89
4	C1-N2-C3-N4 -149°; C1-N2-C8-F9 -33°; C13-C14-C15-C16 -57°; C14-C15-C16-O17 -80°; C15-C16-O17-H34 67°; N2 on C8 equatorial; F9 on C8 axial; C15 on C14 equatorial; hydrogen bond N10-H···N4 2.29 Å	1.15
5	C1-N2-C3-N4 -148°; C1-N2-C8-F9 -37°; C13-C14-C15-C16 -70°; C14-C15-C16-O17 66°; C15-C16-O17-H34 -178°; N2 on C8 equatorial; F9 on C8 axial; C15 on C14 equatorial	2.31

**CC(C)(C)C/C=C/c1cccc(N)c1**

conformer	shape	energy above the lowest (kcal/mol)
1	C1-C2-C5-C6 -177°; C2-C5-C6-C7 -112°; C6-C7-C8-C9 178°; C11-C12-N13-H31 -156°	0.00
2	C1-C2-C5-C6 175°; C2-C5-C6-C7 112°; C6-C7-C8-C9 -1°; C11-C12-N13-H31 -27°	0.05
3	C1-C2-C5-C6 -61°; C2-C5-C6-C7 -115°; C6-C7-C8-C9 -14°; C11-C12-N13-H31 -28°	0.07
4	C1-C2-C5-C6 -65°; C2-C5-C6-C7 109°; C6-C7-C8-C9 -19°; C11-C12-N13-H31 -27°	0.09

**CC(C)(C)C/C=C\c1cccc(N)c1**

conformer	shape	energy above the lowest (kcal/mol)
1	C1-C2-C5-C6 179°; C2-C5-C6-C7 114°; C6-C7-C8-C9 51°; C11-C12-N13-H31 -156°	0.00
2	C1-C2-C5-C6 -63°; C2-C5-C6-C7 107°; C6-C7-C8-C9 53°; C11-C12-N13-H31 -156°	0.01
3	C1-C2-C5-C6 177°; C2-C5-C6-C7 -128°; C6-C7-C8-C9 -45°; C11-C12-N13-H31 -156°	0.03
4	C1-C2-C5-C6 179°; C2-C5-C6-C7 109°; C6-C7-C8-C9 -127°; C11-C12-N13-H31 27°	0.06
5	C1-C2-C5-C6 57°; C2-C5-C6-C7 124°; C6-C7-C8-C9 -43°; C11-C12-N13-H31 28°	0.32

**C=Cc1nccc2c([N+](=O)[O-])c(Br)ccc12**

conformer	shape	energy above the lowest (kcal/mol)
1	C1-C2-C3-N4 0°; C7-C8-N9-O10 89°	0.00
2	C1-C2-C3-N4 138°; C7-C8-N9-O10 87°	1.40

**C=C[C@@H](CC(=O)O)C[C@@H](C=C)Cc1ccccc1**

conformer	shape	energy above the lowest (kcal/mol)
1	C1-C2-C3-C4 113°; C2-C3-C4-C5 -59°; C3-C4-C5-O6 121°; C4-C5-O7-H25 179°; C2-C3-C8-C9 58°	0.00
2	C1-C2-C3-C4 113°; C2-C3-C4-C5 -178°; C3-C4-C5-O6 -119°; C4-C5-O7-H25 -179°; C2-C3-C8-C9 61°	0.13
3	C1-C2-C3-C4 111°; C2-C3-C4-C5 -68°; C3-C4-C5-O6 -38°; C4-C5-O7-H25 178°; C2-C3-C8-C9 64°	0.53
4	C1-C2-C3-C4 118°; C2-C3-C4-C5 -56°; C3-C4-C5-O6 121°; C4-C5-O7-H25 179°; C2-C3-C8-C9 173°	1.48
5	C1-C2-C3-C4 -6°; C2-C3-C4-C5 -168°; C3-C4-C5-O6 -128°; C4-C5-O7-H25 178°; C2-C3-C8-C9 163°	1.59

**C#CCC(=O)OCBr**

conformer	shape	energy above the lowest (kcal/mol)
1	C2-C3-C4-O5 133°; C3-C4-O6-C7 -177°; C4-O6-C7-Br8 85°	0.00
2	C2-C3-C4-O5 0°; C3-C4-O6-C7 -180°; C4-O6-C7-Br8 -180°	1.85
3	C2-C3-C4-O5 122°; C3-C4-O6-C7 180°; C4-O6-C7-Br8 179°	2.14
4	C2-C3-C4-O5 -109°; C3-C4-O6-C7 8°; C4-O6-C7-Br8 79°	5.34